Conformers of CC(=O)N[C@H]1C=CCC[C@H]1c1ccc(N)cc1, computed (isolated molecules, atoms numbered as in the SMILES, hydrogens last, from a machine-learned potential, ±0.4 kJ/mol)

conformer: shape | energy above the lowest (kJ/mol)
- 1: C1-C2-N4-C5 170°; C2-N4-C5-C6 135°; C9-C10-C11-C12 24°; C13-C14-N15-H32 155° | 0.00
- 2: C1-C2-N4-C5 -178°; C2-N4-C5-C6 79°; C9-C10-C11-C12 -98°; C13-C14-N15-H32 157° | 1.87
- 3: C1-C2-N4-C5 168°; C2-N4-C5-C6 161°; C9-C10-C11-C12 -103°; C13-C14-N15-H32 -27° | 2.15
- 4: C1-C2-N4-C5 -11°; C2-N4-C5-C6 144°; C9-C10-C11-C12 45°; C13-C14-N15-H32 27° | 3.20
- 5: C1-C2-N4-C5 171°; C2-N4-C5-C6 76°; C9-C10-C11-C12 -167°; C13-C14-N15-H32 155° | 4.40